## Reaction enthalpies from bond strengths, computed (gas phase, 298.15 K, bond dissociation enthalpies in kcal/mol, machine-learned potential, ±0.6 kcal/mol)

COC(=O)CC(CCSC)OC(C)=O + O (water) -> CSCO + COC(=O)CC(C)OC(C)=O
Broken: C-C in COC(=O)CC(CCSC)OC(C)=O 83.1, O-H in O (water) 118.6
Formed: C-O in CSCO 88.1, C-H in COC(=O)CC(C)OC(C)=O 103.1
ΔH = 201.7 - 191.2 = 10.5 kcal/mol